**Bonds broken and formed (calculated, gas phase, 298.15 K, bond dissociation enthalpies in kJ/mol, from a machine-learned potential, ±2 kJ/mol)**

CC(C)N1CCC(C#N)C1 + F (hydrogen fluoride) → N#CC1CCN(F)C1 + CCC (propane): ΔH 195.6 kJ/mol
  broken: N-C in CC(C)N1CCC(C#N)C1 325.4, F-H in F (hydrogen fluoride) 570.3
  formed: N-F in N#CC1CCN(F)C1 288.3, C-H in CCC (propane) 411.8